# Reaction energies, computed (gas phase, 298.15 K, ±0.019 to 0.04 eV)

reaction,type,reaction enthalpy (eV)
COC(=O)c1cc(-c2ccccc2)n[nH]1 + O[N+](=O)[O-] ⇌ COC(=O)c1cc(-c2ccccc2[N+](=O)[O-])n[nH]1 + O,nitration of the aromatic ring with nitric acid,-1.103
CN(C)C1CC(S)C(C(N)=O)CO1 + ClCl ⇌ CN(C)C1OCC(C(N)=O)C(S)C1Cl + Cl,chlorination of a saturated carbon,-1.209
COC=CS(C)=O + ClCl ⇌ CS(=O)C=COCCl + Cl,chlorination of a saturated carbon,-1.272
Nc1nc(=O)[nH]cc1Cl + O[N+](=O)[O-] ⇌ Nc1nc(=O)[nH]c([N+](=O)[O-])c1Cl + O,nitration of the aromatic ring with nitric acid,-0.860
CCCC=CCOS(=O)(=O)O + Br ⇌ CCCC(Br)CCOS(=O)(=O)O,addition of hydrogen bromide to the C=C bond,-0.818
C=CC=CC=CC1CCC1 + C=C ⇌ C=CC1C=CC(C2CCC2)CC1,Diels-Alder reaction with ethylene,-1.459
CN(C)c1nc(CO)cs1 + C ⇌ CO + Cc1csc(N(C)C)n1,exchange of groups with methane,0.225
Cc1cccc2ccc(C(C)(C)C)cc12 + C ⇌ CC(C)C + Cc1ccc2cccc(C)c2c1,exchange of groups with methane,0.141
CC(C)C1CCCC(S)C1 + C ⇌ CC1CCCC(S)C1 + CCC,exchange of groups with methane,0.106
CCc1cc(C(=O)OC)on1 + C ⇌ CC + COC(=O)c1cc(C)no1,exchange of groups with methane,0.124
CCc1ccncc1C + ClCl ⇌ CCc1ccnc(Cl)c1C + Cl,chlorination of the aromatic ring,-1.341
O=[N+]([O-])C=[O+][O-] + 3 [H][H] ⇌ NC=[O+][O-] + 2 O,reduction of the nitro group with hydrogen,-6.293